Bond dissociation enthalpy by substituent (computed, isolated molecules, 298.15 K, ±2 kJ/mol)

substituent: molecule; product; bond dissociation enthalpy (kJ/mol)
methylsulfonyl: CS(=O)(=O)N1CCC(S)CC1=O; CS(=O)(=O)N1CCC(S)[CH]C1=O + [H]; 386
acetamido: CC(=O)NN1CCC(S)CC1=O; CC(=O)NN1CCC(S)[CH]C1=O + [H]; 386
acetyl: CC(=O)N1CCC(S)CC1=O; CC(=O)N1CCC(S)[CH]C1=O + [H]; 386
carboxy: O=C(O)N1CCC(S)CC1=O; O=C(O)N1CCC(S)[CH]C1=O + [H]; 387
cyano: N#CN1CCC(S)CC1=O; N#CN1CCC(S)[CH]C1=O + [H]; 387
carbamoyl: NC(=O)N1CCC(S)CC1=O; NC(=O)N1CCC(S)[CH]C1=O + [H]; 387
formyl: O=CN1CCC(S)CC1=O; O=CN1CCC(S)[CH]C1=O + [H]; 387
ethynyl: C#CN1CCC(S)CC1=O; C#CN1CCC(S)[CH]C1=O + [H]; 387
methoxycarbonyl: COC(=O)N1CCC(S)CC1=O; COC(=O)N1CCC(S)[CH]C1=O + [H]; 388
vinyl: C=CN1CCC(S)CC1=O; C=CN1CCC(S)[CH]C1=O + [H]; 388
trifluoromethyl: O=C1CC(S)CCN1C(F)(F)F; O=C1[CH]C(S)CCN1C(F)(F)F + [H]; 388
cyclopropyl: O=C1CC(S)CCN1C1CC1; O=C1[CH]C(S)CCN1C1CC1 + [H]; 388
methylthio: CSN1CCC(S)CC1=O; CSN1CCC(S)[CH]C1=O + [H]; 388
phenyl: O=C1CC(S)CCN1c1ccccc1; O=C1[CH]C(S)CCN1c1ccccc1 + [H]; 389
hydroxymethyl: O=C1CC(S)CCN1CO; O=C1[CH]C(S)CCN1CO + [H]; 390
isopropyl: CC(C)N1CCC(S)CC1=O; CC(C)N1CCC(S)[CH]C1=O + [H]; 390
nitro: O=C1CC(S)CCN1[N+](=O)[O-]; O=C1[CH]C(S)CCN1[N+](=O)[O-] + [H]; 390
hydroxy: O=C1CC(S)CCN1O; O=C1[CH]C(S)CCN1O + [H]; 390
dimethylamino: CN(C)N1CCC(S)CC1=O; CN(C)N1CCC(S)[CH]C1=O + [H]; 391
amino: NN1CCC(S)CC1=O; NN1CCC(S)[CH]C1=O + [H]; 391
methyl: CN1CCC(S)CC1=O; CN1CCC(S)[CH]C1=O + [H]; 391
benzyl: O=C1CC(S)CCN1Cc1ccccc1; O=C1[CH]C(S)CCN1Cc1ccccc1 + [H]; 391
tert-butyl: CC(C)(C)N1CCC(S)CC1=O; CC(C)(C)N1CCC(S)[CH]C1=O + [H]; 391
bromo: O=C1CC(S)CCN1Br; O=C1[CH]C(S)CCN1Br + [H]; 391
methoxy: CON1CCC(S)CC1=O; CON1CCC(S)[CH]C1=O + [H]; 392
mercapto: O=C1CC(S)CCN1S; O=C1[CH]C(S)CCN1S + [H]; 392
ethyl: CCN1CCC(S)CC1=O; CCN1CCC(S)[CH]C1=O + [H]; 393
fluoro: O=C1CC(S)CCN1F; O=C1[CH]C(S)CCN1F + [H]; 394
H: O=C1CC(S)CCN1; O=C1[CH]C(S)CCN1 + [H]; 394
aminomethyl: NCN1CCC(S)CC1=O; NCN1CCC(S)[CH]C1=O + [H]; 395
chloro: O=C1CC(S)CCN1Cl; O=C1[CH]C(S)CCN1Cl + [H]; 395
acetoxy: CC(=O)ON1CCC(S)CC1=O; CC(=O)ON1CCC(S)[CH]C1=O + [H]; 397